## Computed conformers (gas phase, atoms numbered as in the SMILES, hydrogens last, ±0.4 kJ/mol)

### C[Si](C)(C)n1nnc(C#N)n1

{"conformer": "1", "shape": "C1-Si2-N5-N6 0°", "energy_above_the_lowest_kj_per_mol": 0.00}
{"conformer": "2", "shape": "C1-Si2-N5-N6 60°", "energy_above_the_lowest_kj_per_mol": 1.11}

### C[Si](C)(C)n1nnnc1B(O)O

{"conformer": "1", "shape": "C1-Si2-N5-N6 119°; N8-C9-B10-O11 179°; C9-B10-O11-H22 -180°; C9-B10-O12-H23 0°", "energy_above_the_lowest_kj_per_mol": 0.00}
{"conformer": "2", "shape": "C1-Si2-N5-N6 121°; N8-C9-B10-O11 -2°; C9-B10-O11-H22 0°; C9-B10-O12-H23 -1°; hydrogen bond O11-H···N8 2.29 Å", "energy_above_the_lowest_kj_per_mol": 23.74}

### C[Si](C)(C)n1nnnc1N[C@@H]1CC[C@@H](CC(F)(F)F)[C@@H]1N

{"conformer": "1", "shape": "C1-Si2-N5-N6 115°; N8-C9-N10-C11 13°; C9-N10-C11-C12 -81°; C13-C14-C15-C16 -180°; C14-C15-C16-F17 50°; hydrogen bond N10-H···N21 2.12 Å", "energy_above_the_lowest_kj_per_mol": 0.00}
{"conformer": "2", "shape": "C1-Si2-N5-N6 5°; N8-C9-N10-C11 13°; C9-N10-C11-C12 -171°; C13-C14-C15-C16 -168°; C14-C15-C16-F17 58°", "energy_above_the_lowest_kj_per_mol": 5.13}
{"conformer": "3", "shape": "C1-Si2-N5-N6 -1°; N8-C9-N10-C11 8°; C9-N10-C11-C12 -172°; C13-C14-C15-C16 -69°; C14-C15-C16-F17 -56°", "energy_above_the_lowest_kj_per_mol": 5.95}
{"conformer": "4", "shape": "C1-Si2-N5-N6 16°; N8-C9-N10-C11 -11°; C9-N10-C11-C12 -152°; C13-C14-C15-C16 -73°; C14-C15-C16-F17 62°", "energy_above_the_lowest_kj_per_mol": 7.46}
{"conformer": "5", "shape": "C1-Si2-N5-N6 6°; N8-C9-N10-C11 18°; C9-N10-C11-C12 -161°; C13-C14-C15-C16 -84°; C14-C15-C16-F17 -61°", "energy_above_the_lowest_kj_per_mol": 12.88}